# Calculated geometry (isolated molecules, Å, at the energy minimum)

24
C8H10N2O3S
C 1.5824 -1.6570 -2.3566
C 1.6064 1.1396 1.0603
H -1.2220 2.9576 3.0278
H 2.6587 0.1497 -0.5333
C 1.1961 -2.7073 -3.3668
H -1.5515 -0.6337 -0.0556
H 1.9636 -2.7502 -4.1311
H 2.4795 1.6781 1.4032
H -0.3454 -1.7195 -1.7004
N 0.5434 -1.2815 -1.5288
C 1.7177 0.2836 -0.0301
O -1.9178 0.2798 3.5177
H -2.2255 3.1635 1.5524
S -2.0851 0.9230 2.2502
O 2.7016 -1.2030 -2.2673
C -2.1301 2.6636 2.5117
C 0.5754 -0.3928 -0.4583
N 0.4810 1.3572 1.7426
H 0.2313 -2.4937 -3.8237
O -3.1758 0.5465 1.3962
H -3.0090 2.8393 3.1280
C -0.6199 -0.1640 0.2290
C -0.5886 0.6981 1.3058
H 1.1339 -3.6767 -2.8728

Structure: CC(=O)Nc1ccnc(S(C)(=O)=O)c1

19
C7H8N2OS
C 1.9345 0.2224 1.9752
H -3.7785 -0.5288 -1.8616
H -3.1684 -2.0088 -1.1160
O -1.3214 0.0459 -2.1279
C -1.8094 -0.3676 -1.0989
S 3.4143 1.5413 -1.3717
N -1.1368 -0.4015 0.1028
H 2.3175 0.1178 2.9817
C 2.3248 0.8692 -0.1617
H 4.4229 1.6912 -0.5074
H -3.7072 -0.6734 -0.0908
N 2.7873 0.7325 1.0779
H -1.6479 -0.7623 0.8889
C 0.6409 -0.1596 1.6839
C -3.2104 -0.9236 -1.0265
C 0.1754 -0.0089 0.3721
H 0.7217 0.6580 -1.5991
C 1.0364 0.5216 -0.5790
H 0.0041 -0.5655 2.4581

Structure: CC(=O)Nc1ccnc(S)c1

20
C7H7N3O3
C 0.9596 -0.9263 0.8299
O 0.5661 3.9069 0.8903
C 0.2365 1.3075 0.3532
N -0.8392 -0.4831 -0.7960
C 1.1827 1.7118 1.2713
O 2.1451 3.5404 2.3312
H 2.5270 -1.0150 2.2850
O -0.5361 -2.7451 -0.7827
H -2.9869 -1.1203 -2.0928
C -2.1982 -1.8526 -2.2554
C 1.8654 -0.3693 1.7242
H 0.9063 -1.9906 0.6852
H -1.3878 0.2479 -1.2145
N 1.9926 0.9384 1.9592
C 0.1186 -0.0648 0.1233
H -2.6167 -2.8528 -2.2417
H -1.7571 -1.6727 -3.2353
H -0.3757 2.0371 -0.1538
N 1.3166 3.1745 1.5258
C -1.1186 -1.7719 -1.2064

Structure: CC(=O)Nc1ccnc([N+](=O)[O-])c1

19
C8H7NO3
C -0.5794 0.2782 0.5496
O -1.3417 0.9442 3.9988
C 1.9261 1.0565 1.2736
H -1.5553 -0.0430 0.2165
H -2.4287 0.2828 2.4378
H 2.9355 1.3600 1.5132
O -0.4367 -2.0366 -1.1844
C -0.3442 0.6505 1.8617
C 0.9378 1.0506 2.2393
C -0.2736 -1.3272 -3.4815
H 1.1351 1.3456 3.2589
C 0.4997 0.3239 -0.3295
C -0.1581 -1.2009 -1.9960
H -0.6135 -2.3250 -3.7320
H 0.6916 -1.1260 -3.9402
N 1.7165 0.6940 -0.0029
C -1.4596 0.6227 2.8412
H -0.9777 -0.5856 -3.8536
O 0.3262 0.0354 -1.6703

Structure: CC(=O)Oc1cc(C=O)ccn1

30
C14H13NO2
O 1.3612 0.4020 -3.0389
H 1.6266 -0.6072 0.5984
C 1.2860 -0.9713 1.5600
C -1.0572 0.9475 -2.0456
H -2.4984 -0.5655 1.0885
C -2.0666 -0.1036 0.2112
H 0.0321 -2.3078 4.9561
C -0.9455 0.7242 0.3211
H -3.4792 -0.9706 -1.1515
N -2.1114 0.1771 -2.1730
C 1.8285 -2.1340 2.0904
C -0.1517 -0.7680 3.4728
H 0.2113 1.5779 -5.6790
H 1.7987 -3.5286 3.7252
H -0.9243 -0.2362 4.0136
C -0.4328 1.2680 -0.8444
C -2.6094 -0.3381 -1.0376
C -0.3023 0.9826 1.6580
H 0.9491 2.9072 -4.8001
H 2.5976 -2.6637 1.5464
H 1.9485 1.5122 -5.2793
H 0.4732 1.7411 1.5405
C 0.2911 -0.2748 2.2490
C 0.3883 -1.9359 4.0057
H 0.4354 1.9105 -0.8357
O -0.5995 1.5102 -3.2290
C 0.6482 1.1517 -3.6446
H -1.0464 1.3853 2.3466
C 1.3797 -2.6207 3.3157
C 0.9690 1.8285 -4.9405

Structure: CC(=O)Oc1cc(Cc2ccccc2)ccn1